# Proton affinities (calculated, isolated molecules, 298.15 K, ±0.5 kcal/mol)

## CC(C)ONc1ccnnc1C(O)c1ccc(C(=O)O)cc1

ion formed: atom; proton affinity (kcal/mol)
- CC(C)ONc1cc[nH+]nc1C(O)c1ccc(C(=O)O)cc1: N; 235.9
- CC(C)ONc1ccn[nH+]c1C(O)c1ccc(C(=O)O)cc1: N; 231.9
- CC(C)O[NH2+]c1ccnnc1C(O)c1ccc(C(=O)O)cc1: N; 207.8
- CC(C)ONc1ccnnc1C(O)c1ccc(C(O)=[OH+])cc1: O; 199.9
- CC(C)[OH+]Nc1ccnnc1C(O)c1ccc(C(=O)O)cc1: O; 197.1

## CC(C)Oc1ccc[nH]1

- CC(C)[OH+]c1ccc[nH]1: O; 191.8

## CC(C)Oc1ccccc1

- CC(C)[OH+]c1ccccc1: O; 195.9

## CC(C)Oc1nncs1

- CC(C)Oc1[nH+]ncs1: N; 218.7
- CC(C)Oc1n[nH+]cs1: N; 217.2
- CC(C)[OH+]c1nncs1: O; 176.9

## CC(C)SC1CN1

- CC(C)SC1C[NH2+]1: N; 220.9
- CC(C)[SH+]C1CN1: S; 203.9

## CC(C)Sc1cnc[nH]1

- CC(C)Sc1c[nH+]c[nH]1: N; 227.4
- CC(C)[SH+]c1cnc[nH]1: S; 196.6

## CC(C)Sc1nnsn1

- CC(C)Sc1nsn[nH+]1: N; 205.3
- CC(C)Sc1nns[nH+]1: N; 197.2
- CC(C)Sc1n[nH+]sn1: N; 195.1
- CC(C)[SH+]c1nnsn1: S; 188.5

## CC(C)c1[nH]ncc1N

- CC(C)c1[nH][nH+]cc1N: N; 225.3
- CC(C)c1[nH]ncc1[NH3+]: N; 212.9